Reaction energies (computed, isolated molecules, 298.15 K, ±0.9 kcal/mol):

reaction	reaction enthalpy (kcal/mol)	ΔG (kcal/mol)
NCc1cccc2ccc(C(=O)O)cc12 + methanol, CO → COC(=O)c1ccc2cccc(CN)c2c1 + water, O	-5.0	-3.7
NCc1cccc2ccc(C(=O)O)cc12 + methane, C → Cc1ccc2cccc(CN)c2c1 + formic acid, O=CO	9.9	7.4